## Enthalpies of isomers (computed, isolated molecules, 298.15 K)

### C4H6O (±1 kJ/mol)

| isomer | relative enthalpy (kJ/mol) |
| --- | --- |
| C1=COCC1 | 0 |
| C=C=CCO | 90 |

### C18H27N3O2 (±4 kJ/mol)

| isomer | relative enthalpy (kJ/mol) |
| --- | --- |
| CNc1ccccc1C(=O)N[C@H]1C[C@H]2CCOCC[C@@H]2[C@H](N)C1 | 0 |
| CCc1ccnc(NC(=O)[C@]23CCC[C@H](C)C[C@H]2C[C@@H]3OC)n1 | 62 |
| CC[C@H]1C[C@H](NCc2ccnnc2)[C@H]2[C@@H](CC[C@@H]2C(C)=O)CO1 | 178 |
| C[C@]1(CCCc2cnccn2)CO[C@H]2CC[C@H](/C=N/O)C[C@@H]2C1 | 183 |
| CNC#C[C@H]1CC[C@H](Oc2cc(C)ccc2C)[C@](CN)(CO)N1 | 251 |

### C11H12F3N3O5 (±1.3 kJ/mol)

| isomer | relative enthalpy (kJ/mol) |
| --- | --- |
| CC(=O)N(CO)c1cc(OC(F)(F)F)c(NO)cc1/C=N/O | 0 |
| CC(=O)N(CO)c1cc(OC(F)(F)F)c(NO)cc1/C=N\O | 9 |